Calculated electron affinities of radicals (isolated molecules, 298.15 K, ±0.03 eV)

| radical | anion | electron affinity (eV) |
| --- | --- | --- |
| [NH]c1cccn1C=O | [NH-]c1cccn1C=O | 1.630 |
| [NH]c1cccnc1NC(=O)Nc1cccc2cccnc12 | [NH-]c1cccnc1NC(=O)Nc1cccc2cccnc12 | 2.297 |
| Nc1cccnc1[N]C(=O)Nc1cccc2cccnc12 | Nc1cccnc1[N-]C(=O)Nc1cccc2cccnc12 | 2.830 |
| Nc1cccnc1NC(=O)[N]c1cccc2cccnc12 | Nc1cccnc1NC(=O)[N-]c1cccc2cccnc12 | 2.909 |